Conformers (calculated, gas phase, atoms numbered as in the SMILES, hydrogens last, machine-learned potential, ±0.1 kcal/mol):

C#CN(C)[C@@]1(C(N)=O)CC[C@@H](S(C)(=O)=O)C1:

conformer,shape,ΔE (kcal/mol)
1,C2-N3-C5-C6 -162°; N3-C5-C6-N7 41°; C5-C6-N7-H21 -10°; C10-C11-S12-C13 180°,0.00
2,C2-N3-C5-C6 -160°; N3-C5-C6-N7 38°; C5-C6-N7-H21 -11°; C10-C11-S12-C13 -70°,0.09
3,C2-N3-C5-C6 78°; N3-C5-C6-N7 -42°; C5-C6-N7-H21 -176°; C10-C11-S12-C13 -64°,0.36
4,C2-N3-C5-C6 64°; N3-C5-C6-N7 35°; C5-C6-N7-H21 -20°; C10-C11-S12-C13 -70°,0.63
5,C2-N3-C5-C6 -163°; N3-C5-C6-N7 39°; C5-C6-N7-H21 -11°; C10-C11-S12-C13 56°,0.76

C#CN(C)[C@@]1(C(N)=O)CC[C@H](S(C)(=O)=O)C1:

conformer,shape,ΔE (kcal/mol)
1,C2-N3-C5-C6 -163°; N3-C5-C6-N7 38°; C5-C6-N7-H21 -9°; C10-C11-S12-C13 -57°,0.00
2,C2-N3-C5-C6 -83°; N3-C5-C6-N7 48°; C5-C6-N7-H21 0°; C10-C11-S12-C13 -175°,0.21
3,C2-N3-C5-C6 81°; N3-C5-C6-N7 -44°; C5-C6-N7-H21 -176°; C10-C11-S12-C13 68°,0.57
4,C2-N3-C5-C6 70°; N3-C5-C6-N7 -174°; C5-C6-N7-H21 -175°; C10-C11-S12-C13 172°; hydrogen bond N7-H···O15 2.06 Å,1.13
5,C2-N3-C5-C6 63°; N3-C5-C6-N7 36°; C5-C6-N7-H21 -176°; C10-C11-S12-C13 -59°,1.77

C#CN(C)[C@@H]1CCCCC[C@@H]1Oc1ccnnc1CCO:

conformer,shape,ΔE (kcal/mol)
1,C2-N3-C5-C6 73°; C10-C11-O12-C13 88°; C11-O12-C13-C14 -8°; N17-C18-C19-C20 9°; C18-C19-C20-O21 -65°; hydrogen bond O21-H···N17 2.11 Å,0.00
2,C2-N3-C5-C6 -152°; C10-C11-O12-C13 127°; C11-O12-C13-C14 11°; N17-C18-C19-C20 -8°; C18-C19-C20-O21 65°; hydrogen bond O21-H···N17 2.10 Å,2.72
3,C2-N3-C5-C6 75°; C10-C11-O12-C13 89°; C11-O12-C13-C14 -8°; N17-C18-C19-C20 0°; C18-C19-C20-O21 -180°,3.51
4,C2-N3-C5-C6 47°; C10-C11-O12-C13 122°; C11-O12-C13-C14 8°; N17-C18-C19-C20 86°; C18-C19-C20-O21 73°,3.52
5,C2-N3-C5-C6 -164°; C10-C11-O12-C13 82°; C11-O12-C13-C14 1°; N17-C18-C19-C20 48°; C18-C19-C20-O21 60°,4.51

C#CN(C)[C@@H]1CCCCC[C@H]1Oc1ccnnc1CCO:

conformer,shape,ΔE (kcal/mol)
1,C2-N3-C5-C6 56°; C10-C11-O12-C13 -137°; C11-O12-C13-C14 -2°; N17-C18-C19-C20 7°; C18-C19-C20-O21 -64°; hydrogen bond O21-H···N17 2.09 Å,0.00
2,C2-N3-C5-C6 -84°; C10-C11-O12-C13 -85°; C11-O12-C13-C14 7°; N17-C18-C19-C20 -10°; C18-C19-C20-O21 65°; hydrogen bond O21-H···N17 2.10 Å,0.99
3,C2-N3-C5-C6 68°; C10-C11-O12-C13 -80°; C11-O12-C13-C14 -1°; N17-C18-C19-C20 -103°; C18-C19-C20-O21 -90°; hydrogen bond O21-H···N3 2.14 Å,1.11
4,C2-N3-C5-C6 58°; C10-C11-O12-C13 -131°; C11-O12-C13-C14 -10°; N17-C18-C19-C20 100°; C18-C19-C20-O21 178°,2.02
5,C2-N3-C5-C6 58°; C10-C11-O12-C13 -139°; C11-O12-C13-C14 3°; N17-C18-C19-C20 -100°; C18-C19-C20-O21 -179°,2.64